# Calculated geometry and vibrations (isolated molecules, Å, at the energy minimum)

## O=S(=O)(c1cc[nH]c1)c1cnsc1, C7H6N2O2S2

19
O=S(=O)(c1cc[nH]c1)c1cnsc1 C7H6N2O2S2
C 1.68 0.93 0.04
C -1.77 0.21 0.31
S -0.48 -0.28 1.40
H -2.13 -1.66 -0.83
C -2.39 -0.63 -0.66
O -0.39 0.73 2.40
S -3.54 1.49 -0.88
C -2.33 1.46 0.30
H 1.47 1.95 0.31
C 2.73 0.48 -0.72
H -2.07 2.29 0.94
O -0.71 -1.66 1.73
N -3.35 -0.07 -1.36
H 3.30 -1.47 -1.28
C 1.56 -1.33 -0.11
C 0.94 -0.22 0.42
H 1.30 -2.37 -0.03
H 3.54 1.02 -1.19
N 2.64 -0.88 -0.80

Vibrational wavenumbers, cm⁻¹: 32, 49, 49, 142, 169, 180, 291, 326, 348, 357, 469, 496, 539, 564, 594, 641, 658, 662, 688, 725, 792, 826, 830, 867, 873, 903, 912, 940, 958, 1060, 1096, 1103, 1154, 1172, 1236, 1258, 1285, 1344, 1380, 1411, 1422, 1467, 1524, 1534, 1577, 3217, 3252, 3264, 3282, 3285, 3682
Zero-point energy: 3.526 eV
Entropy at 298.15 K (vibrations below 60 cm^-1 counted as 60): 444.9 J/(mol K)
Rotational constants (GHz): 1.156, 0.432, 0.397

## O=S(=O)(c1cc[nH]c1)c1ncn[nH]1, C6H6N4O2S

19
O=S(=O)(c1cc[nH]c1)c1ncn[nH]1 C6H6N4O2S
C -0.40 2.79 -1.79
N -1.65 1.13 -1.81
O 1.05 -1.35 -1.97
O -1.35 -1.61 -1.31
H -1.46 -1.74 1.48
N 0.42 1.75 -1.47
N -1.66 2.46 -2.02
S -0.07 -0.97 -1.17
H 2.24 -0.67 3.18
C -0.41 0.73 -1.50
C 1.53 -0.82 2.39
N 0.26 -1.28 2.66
H -2.47 0.56 -1.92
C 1.64 -0.63 1.04
H 2.50 -0.27 0.50
H -0.08 -1.52 3.57
H -0.05 3.80 -1.87
C -0.45 -1.39 1.51
C 0.39 -0.99 0.49

Vibrational wavenumbers, cm⁻¹: 45, 48, 62, 152, 166, 193, 312, 341, 354, 365, 472, 546, 575, 617, 629, 642, 677, 706, 728, 736, 828, 879, 904, 908, 950, 972, 1031, 1060, 1099, 1120, 1153, 1168, 1204, 1261, 1264, 1292, 1304, 1391, 1395, 1420, 1466, 1476, 1526, 1540, 1577, 3269, 3278, 3285, 3287, 3656, 3679
Zero-point energy: 3.658 eV
Entropy at 298.15 K (vibrations below 60 cm^-1 counted as 60): 435.5 J/(mol K)
Rotational constants (GHz): 1.302, 0.543, 0.489

## O=S(=O)(c1cc[nH]c1)c1nncs1, C6H5N3O2S2

18
O=S(=O)(c1cc[nH]c1)c1nncs1 C6H5N3O2S2
C 1.29 -1.28 -0.88
N -1.32 -0.09 3.08
C -2.22 0.85 2.96
C 2.44 0.58 -1.38
S -2.66 1.24 1.35
H 0.71 1.91 -1.56
N -0.93 -0.57 1.86
S -1.30 -0.40 -0.83
C 0.39 -0.24 -1.04
H -2.65 1.35 3.81
H 1.11 -2.31 -0.63
H 3.32 1.16 -1.60
O -1.66 -1.77 -0.98
O -1.98 0.64 -1.55
C -1.55 0.03 0.88
H 3.37 -1.29 -1.05
N 2.52 -0.76 -1.09
C 1.12 0.94 -1.36

Vibrational wavenumbers, cm⁻¹: 23, 46, 55, 141, 169, 172, 278, 316, 337, 356, 447, 532, 552, 571, 617, 640, 644, 648, 678, 727, 776, 832, 835, 876, 904, 917, 950, 1040, 1058, 1098, 1112, 1155, 1182, 1249, 1262, 1294, 1394, 1416, 1422, 1451, 1465, 1527, 1576, 3243, 3267, 3285, 3287, 3679
Zero-point energy: 3.193 eV
Entropy at 298.15 K (vibrations below 60 cm^-1 counted as 60): 444.1 J/(mol K)
Rotational constants (GHz): 1.184, 0.473, 0.427

## O=S(=O)(c1cc[nH]n1)c1nnco1, C5H4N4O3S

17
O=S(=O)(c1cc[nH]n1)c1nnco1 C5H4N4O3S
N -2.92 1.65 0.46
S -0.65 -1.35 -0.51
C -2.84 1.74 -0.82
O -2.09 0.76 -1.39
N 2.65 0.41 -0.10
H -3.30 2.46 -1.47
H 3.33 1.03 -0.50
C 1.54 -0.95 1.21
H 3.52 -0.06 1.78
C -1.72 0.06 -0.30
N -2.16 0.53 0.81
H 1.21 -1.57 2.01
C 2.69 -0.20 1.10
C 0.89 -0.71 -0.02
O -0.65 -1.63 -1.91
N 1.56 0.12 -0.81
O -1.03 -2.31 0.47

Vibrational wavenumbers, cm⁻¹: 11, 33, 56, 158, 181, 183, 313, 330, 338, 359, 461, 574, 590, 624, 655, 673, 713, 720, 783, 869, 889, 944, 962, 970, 977, 998, 1068, 1096, 1134, 1184, 1219, 1232, 1283, 1312, 1391, 1430, 1444, 1489, 1533, 1543, 1550, 3275, 3298, 3301, 3666
Zero-point energy: 2.964 eV
Entropy at 298.15 K (vibrations below 60 cm^-1 counted as 60): 432.6 J/(mol K)
Rotational constants (GHz): 1.258, 0.574, 0.509

## O=S(=O)(c1ccc(/C=N/O)c2ccccc12)[C@@H]1CCNC1, C15H16N2O3S

37
O=S(=O)(c1ccc(/C=N/O)c2ccccc12)[C@@H]1CCNC1 C15H16N2O3S
C 2.04 -1.89 2.07
N -2.74 0.99 -2.83
C 3.09 -1.52 -0.06
C -0.52 1.17 -3.76
H 0.10 0.63 -4.47
O -0.85 -1.78 5.97
C 2.23 -0.49 -0.34
C 0.15 -0.45 2.80
H -2.13 0.21 -0.97
H -0.17 2.20 -3.74
S 0.17 1.76 -1.20
H -1.45 0.86 3.26
H -1.40 2.02 1.05
H -2.23 0.21 -4.69
H -1.74 -1.76 6.34
C 0.25 0.89 0.34
C 0.09 -1.12 4.10
C -1.89 0.13 -2.02
H -2.75 1.91 -2.39
H 0.27 -0.30 -2.29
H 3.67 -3.05 1.35
H 3.86 -1.78 -0.78
C -0.43 0.54 -2.35
O -0.86 2.77 -1.08
N -1.02 -1.15 4.74
H 2.33 0.07 -1.25
C -0.73 0.57 2.52
H 0.97 -1.57 4.54
C 1.14 -0.83 1.83
C -0.70 1.23 1.28
C 1.21 -0.13 0.59
C -2.02 1.10 -4.10
H 1.97 -2.46 2.99
C 2.99 -2.24 1.14
H -2.37 1.97 -4.66
O 1.49 2.16 -1.60
H -2.03 -0.90 -2.33

Vibrational wavenumbers, cm⁻¹: 30, 41, 50, 72, 82, 94, 134, 136, 179, 183, 207, 230, 235, 269, 289, 308, 351, 367, 403, 416, 423, 436, 472, 513, 516, 536, 567, 599, 616, 632, 653, 677, 724, 732, 775, 792, 800, 824, 846, 873, 881, 884, 923, 942, 955, 964, 965, 982, 989, 999, 1005, 1009, 1020, 1047, 1067, 1116, 1130, 1145, 1164, 1177, 1186, 1188, 1219, 1222, 1257, 1258, 1279, 1295, 1311, 1319, 1329, 1348, 1350, 1360, 1373, 1393, 1406, 1450, 1464, 1491, 1493, 1496, 1499, 1516, 1556, 1618, 1624, 1660, 1674, 3049, 3050, 3073, 3098, 3120, 3122, 3132, 3145, 3189, 3202, 3206, 3217, 3218, 3226, 3506, 3839
Zero-point energy: 8.026 eV
Entropy at 298.15 K (vibrations below 60 cm^-1 counted as 60): 577.7 J/(mol K)
Rotational constants (GHz): 0.505, 0.176, 0.150

## O=S(=O)(c1ccc(/C=N/O)cc1)[C@@H]1C[C@@H]2NCC[C@@H]2CS1, C14H18N2O3S2

39
O=S(=O)(c1ccc(/C=N/O)cc1)[C@@H]1C[C@@H]2NCC[C@@H]2CS1 C14H18N2O3S2
C -2.35 -3.89 0.32
O 3.12 -0.85 2.41
H -1.27 1.60 -2.00
H 0.65 2.49 1.72
S 1.88 -0.14 2.31
H 0.29 -0.00 -1.09
C -0.68 -1.02 2.04
C 0.65 -1.26 1.73
C 1.03 -2.37 0.98
H 1.35 0.04 -2.50
H 2.08 -2.54 0.78
H -0.49 2.23 -3.46
C -0.82 3.70 -1.86
C 0.84 2.00 -1.74
H -0.32 4.48 -0.01
H -2.90 -6.32 -1.29
H -1.87 3.97 -1.94
H 1.71 3.43 -0.35
C -1.30 -3.00 0.80
N -0.42 3.58 -0.46
C 0.78 1.89 0.82
O -3.23 -5.60 -0.75
H 0.33 -4.11 -0.07
H 2.88 1.68 1.36
H -2.70 -1.73 1.81
H -0.09 1.25 0.74
C 1.13 0.52 -1.54
C 0.05 -3.24 0.51
C 2.05 1.07 0.98
H -0.95 -0.18 2.66
C 0.82 2.80 -0.40
N -2.07 -4.90 -0.42
O 1.35 0.57 3.44
S 2.62 0.27 -0.54
C -0.52 2.30 -2.38
H -3.38 -3.69 0.60
H 1.63 2.42 -2.37
H -0.23 4.43 -2.43
C -1.65 -1.90 1.57

Vibrational wavenumbers, cm⁻¹: 16, 26, 45, 59, 85, 107, 110, 123, 144, 186, 197, 213, 231, 262, 278, 281, 324, 350, 366, 388, 412, 414, 425, 434, 468, 485, 510, 529, 561, 572, 588, 597, 640, 690, 726, 738, 758, 779, 807, 851, 860, 865, 884, 893, 908, 955, 958, 969, 987, 1000, 1001, 1003, 1037, 1050, 1059, 1085, 1095, 1114, 1124, 1135, 1144, 1161, 1177, 1192, 1197, 1226, 1229, 1238, 1243, 1265, 1278, 1292, 1300, 1323, 1327, 1332, 1333, 1351, 1372, 1380, 1389, 1406, 1426, 1449, 1453, 1472, 1492, 1505, 1529, 1534, 1608, 1647, 1678, 2970, 2990, 3046, 3049, 3056, 3059, 3063, 3095, 3106, 3113, 3117, 3124, 3184, 3208, 3209, 3224, 3561, 3837
Zero-point energy: 8.537 eV
Entropy at 298.15 K (vibrations below 60 cm^-1 counted as 60): 597.5 J/(mol K)
Rotational constants (GHz): 0.343, 0.177, 0.141